Electron affinities of radicals, computed (gas phase, 298.15 K, from a machine-learned potential, ±3 kJ/mol)

radical	anion	electron affinity (kJ/mol)
N#C[C](C#N)c1ccccc1CC(O)NO	N#C[C-](C#N)c1ccccc1CC(O)NO	308
N#CC(C#N)c1ccccc1CC([O])NO	N#CC(C#N)c1ccccc1CC([O-])NO	323
N#CC(C#N)c1ccccc1CC(O)N[O]	N#CC(C#N)c1ccccc1CC(O)N[O-]	177